Computed conformers (gas phase, atoms numbered as in the SMILES, hydrogens last, ±0.004 eV)

NC(=O)[C@H](F)CBr:

conformer: shape | energy above the lowest (eV)
- 1: H8-N1-C2-O3 -173°; N1-C2-C4-F5 0°; C2-C4-C6-Br7 62° | 0.000
- 2: H8-N1-C2-O3 179°; N1-C2-C4-F5 -1°; C2-C4-C6-Br7 -173° | 0.018
- 3: H8-N1-C2-O3 9°; N1-C2-C4-F5 26°; C2-C4-C6-Br7 -71° | 0.149
- 4: H8-N1-C2-O3 -171°; N1-C2-C4-F5 -22°; C2-C4-C6-Br7 -88° | 0.159
- 5: H8-N1-C2-O3 1°; N1-C2-C4-F5 -106°; C2-C4-C6-Br7 -70° | 0.182

C=Cc1ccc(C)c(C(=O)Nc2cnsc2)c1F:

- 1: C1-C2-C3-C4 -18°; C6-C8-C9-O10 -40°; C8-C9-N11-C12 178°; C9-N11-C12-C13 -177° | 0.000
- 2: C1-C2-C3-C4 -18°; C6-C8-C9-O10 41°; C8-C9-N11-C12 -179°; C9-N11-C12-C13 178° | 0.003
- 3: C1-C2-C3-C4 -177°; C6-C8-C9-O10 44°; C8-C9-N11-C12 -178°; C9-N11-C12-C13 178° | 0.022
- 4: C1-C2-C3-C4 -22°; C6-C8-C9-O10 -40°; C8-C9-N11-C12 178°; C9-N11-C12-C13 13° | 0.064
- 5: C1-C2-C3-C4 3°; C6-C8-C9-O10 42°; C8-C9-N11-C12 -178°; C9-N11-C12-C13 -5° | 0.066

CC(C)N[C@H](C#N)C(=O)O:

- 1: C1-C2-N4-C5 174°; C2-N4-C5-C6 -48°; N4-C5-C8-O9 25°; C5-C8-O10-H20 -176° | 0.000
- 2: C1-C2-N4-C5 -175°; C2-N4-C5-C6 35°; N4-C5-C8-O9 159°; C5-C8-O10-H20 9°; hydrogen bond O10-H···N4 1.95 Å | 0.015
- 3: C1-C2-N4-C5 163°; C2-N4-C5-C6 -76°; N4-C5-C8-O9 162°; C5-C8-O10-H20 6°; hydrogen bond O10-H···N4 1.95 Å | 0.034
- 4: C1-C2-N4-C5 -67°; C2-N4-C5-C6 -57°; N4-C5-C8-O9 -129°; C5-C8-O10-H20 180° | 0.048
- 5: C1-C2-N4-C5 62°; C2-N4-C5-C6 -91°; N4-C5-C8-O9 168°; C5-C8-O10-H20 5°; hydrogen bond O10-H···N4 1.90 Å | 0.049

CS(=O)(=O)c1ccc2cc(C(N)=O)oc2c1:

- 1: C1-S2-C5-C6 -85°; C9-C10-C11-N12 -180°; C10-C11-N12-H23 2° | 0.000
- 2: C1-S2-C5-C6 89°; C9-C10-C11-N12 17°; C10-C11-N12-H23 174° | 0.170
- 3: C1-S2-C5-C6 -88°; C9-C10-C11-N12 14°; C10-C11-N12-H23 173° | 0.177